## Conformers, computed (isolated molecules, atoms numbered as in the SMILES, hydrogens last, ±0.4 kJ/mol)

### C#Cc1c(C(=O)Nc2ccc3nc[nH]c3c2)ccn1C(F)(F)F

| conformer | shape | energy above the lowest (kJ/mol) |
| --- | --- | --- |
| 1 | C3-C4-C5-O6 179°; C4-C5-N7-C8 179°; C5-N7-C8-C9 -179°; C18-N19-C20-F21 0° | 0.0 |
| 2 | C3-C4-C5-O6 175°; C4-C5-N7-C8 -179°; C5-N7-C8-C9 -15°; C18-N19-C20-F21 -120° | 9.7 |
| 3 | C3-C4-C5-O6 24°; C4-C5-N7-C8 -179°; C5-N7-C8-C9 -176°; C18-N19-C20-F21 1° | 14.5 |

### C#Cc1c(C(=O)Nc2ccsn2)ccc2ncc(O)nc12

| conformer | shape | energy above the lowest (kJ/mol) |
| --- | --- | --- |
| 1 | C3-C4-C5-O6 158°; C4-C5-N7-C8 177°; C5-N7-C8-C9 4°; C17-C18-O19-H29 180° | 0.0 |
| 2 | C3-C4-C5-O6 -52°; C4-C5-N7-C8 178°; C5-N7-C8-C9 -4°; C17-C18-O19-H29 -180° | 13.2 |
| 3 | C3-C4-C5-O6 -119°; C4-C5-N7-C8 2°; C5-N7-C8-C9 32°; C17-C18-O19-H29 -180° | 20.6 |
| 4 | C3-C4-C5-O6 -159°; C4-C5-N7-C8 -177°; C5-N7-C8-C9 -4°; C17-C18-O19-H29 0° | 21.6 |

### C#Cc1c(C(=O)Oc2ccc3ccccc3c2)cnc2onnc12

| conformer | shape | energy above the lowest (kJ/mol) |
| --- | --- | --- |
| 1 | C3-C4-C5-O6 -172°; C4-C5-O7-C8 -180°; C5-O7-C8-C9 -65° | 0.0 |
| 2 | C3-C4-C5-O6 -10°; C4-C5-O7-C8 179°; C5-O7-C8-C9 -67° | 0.1 |
| 3 | C3-C4-C5-O6 -10°; C4-C5-O7-C8 -180°; C5-O7-C8-C9 66° | 0.2 |
| 4 | C3-C4-C5-O6 -159°; C4-C5-O7-C8 -179°; C5-O7-C8-C9 -135° | 0.8 |
| 5 | C3-C4-C5-O6 170°; C4-C5-O7-C8 179°; C5-O7-C8-C9 -131° | 1.1 |

### C#Cc1c(C(C)(C)C)ccc2ccncc12

| conformer | shape | energy above the lowest (kJ/mol) |
| --- | --- | --- |
| 1 | C3-C4-C5-C6 -180° | 0.0 |
| 2 | C3-C4-C5-C6 0° | 11.2 |

### C#Cc1c(C(C)C)cc(C=O)c2ncncc12

| conformer | shape | energy above the lowest (kJ/mol) |
| --- | --- | --- |
| 1 | C3-C4-C5-C6 -118°; C8-C9-C10-O11 0° | 0.0 |
| 2 | C3-C4-C5-C6 -64°; C8-C9-C10-O11 0° | 7.3 |
| 3 | C3-C4-C5-C6 -118°; C8-C9-C10-O11 180° | 22.4 |
| 4 | C3-C4-C5-C6 -64°; C8-C9-C10-O11 178° | 29.3 |

### C#Cc1c(C(F)(F)F)cc(Cl)c(OC)c1SCNC(C)=O

| conformer | shape | energy above the lowest (kJ/mol) |
| --- | --- | --- |
| 1 | C3-C4-C5-F6 -59°; C10-C12-O13-C14 62°; C12-C15-S16-C17 81°; C15-S16-C17-N18 55°; S16-C17-N18-C19 -99° | 0.0 |
| 2 | C3-C4-C5-F6 -61°; C10-C12-O13-C14 93°; C12-C15-S16-C17 -90°; C15-S16-C17-N18 56°; S16-C17-N18-C19 -100° | 1.3 |
| 3 | C3-C4-C5-F6 179°; C10-C12-O13-C14 91°; C12-C15-S16-C17 -72°; C15-S16-C17-N18 -61°; S16-C17-N18-C19 -76° | 4.8 |